Computed proton affinities (isolated molecules, 298.15 K, ±0.5 kcal/mol)

**OCPCC(F)(F)F**

ion formed: atom | proton affinity (kcal/mol)
OC[PH2+]CC(F)(F)F: P | 203.6
[OH2+]CPCC(F)(F)F: O | 184.5

**NC(N)C(=O)NCBr**

NC([NH3+])C(=O)NCBr: N | 217.0
NC(N)C(=[OH+])NCBr: O | 214.7

**C#CCC(C)COC**

C#CCC(C)C[OH+]C: O | 203.8

**NC(O)(S)CC1CO1**

[NH3+]C(O)(S)CC1CO1: N | 219.2

**Fc1ncc(Cl)cn1**

Fc1ncc(Cl)c[nH+]1: N | 198.1

**NCCC=C=CCF**

[NH3+]CCC=C=CCF: N | 229.0

**NCCC(O)F**

[NH3+]CCC(O)F: N | 220.9

**COc1cccnn1**

COc1ccc[nH+]n1: N | 222.6
COc1cccn[nH+]1: N | 220.8
C[OH+]c1cccnn1: O | 178.3

**CC(=O)Nc1ccno1**

CC(=O)Nc1cc[nH+]o1: N | 210.5
CC(=[OH+])Nc1ccno1: O | 202.8

**COCc1ccc(F)s1**

C[OH+]Cc1ccc(F)s1: O | 194.2